## Enthalpies of isomers, computed (isolated molecules, 298.15 K, ±0.3 kcal/mol)

### C11H9N7O2S

isomer: ΔH relative to the lowest isomer listed (kcal/mol)
C=C/C(=C/c1sncc1OCc1nnon1)c1nnc[nH]1: 0.0
C=C/C(=C\c1sncc1OCc1nnon1)c1nnc[nH]1: 1.3

### C4H8O3S

CS[C@H](O)C(=O)CO: 9.1
COC(=O)OCSC: 0.0

### C5H8ClNO2S

C[S@](=O)CC(=O)/N=C/CCl: 0.0
C[S@](=O)CC(=O)/N=C\CCl: 0.4